**Calculated enthalpies of isomers (gas phase, 298.15 K)**

C19H28O (±1.3 kJ/mol):

isomer: enthalpy above the lowest of these (kJ/mol)
c1ccc(CC[C@@H]2CCC[C@@H]3COCC[C@@H]3CC2)cc1: 0
c1ccc(CC[C@@H]2CCC[C@H]3COCC[C@@H]3CC2)cc1: 2
c1ccc(CC[C@@H]2CCC[C@@H]3COCC[C@H]3CC2)cc1: 3
c1ccc(CC[C@@H]2CCC[C@H]3COCC[C@H]3CC2)cc1: 22

C12H17NS (±1 kJ/mol):

NC[C@@H]1CC[C@H]1SCc1ccccc1: 0
NC[C@@H]1CC[C@@H]1SCc1ccccc1: 4

C4H7FS (±0.7 kJ/mol):

CS/C=C\CF: 0
CS/C=C/CF: 1

C5H6F3NO2 (±2 kJ/mol):

CC(=O)O/C=N\CC(F)(F)F: 0
CC(=O)N/C=C\OC(F)(F)F: 1
CC(=O)/C=N/COC(F)(F)F: 58
FC(F)(F)OC/N=C/[C@@H]1CO1: 174

C11H14O2 (±1 kJ/mol):

COc1cccc(/C=C/CCO)c1: 0
COc1cccc(/C=C\CCO)c1: 5

C17H20N3O2P (±4 kJ/mol):

OCC[P@@](C/N=C/[C@H]1Cc2cnccc2[C@H]1O)c1ccccn1: 0
CP(C)c1cc(C#CCC(C)(C)c2ccc(/C=N/O)o2)ncn1: 248
CP(C)O[C@@H]1[C@@H](C#N)[C@H](C#Cc2cnco2)[C@H]2N[C@H]3CCC[C@]321: 269

C6H8BF3O4 (±1 kJ/mol):

O=C1[C@@H](B(O)O)CC[C@H]1OC(F)(F)F: 0
O=C1[C@@H](OC(F)(F)F)CC[C@@H]1B(O)O: 0

C9H16N4O (±1 kJ/mol):

CC(=O)N[C@@H]1C[C@H](N)[C@@H](CN)[C@H]1C#N: 0
CC(=O)N[C@@H]1C[C@H](N)[C@@H](CN)[C@@H]1C#N: 6
CC(=O)N[C@@H]1C[C@@H](N)[C@@H](CN)[C@@H]1C#N: 7
CC(=O)N[C@@H]1C[C@@H](N)[C@@H](CN)[C@H]1C#N: 10